**Computed vibrations of OCC[C@@H]1[C@@H]2C[C@H](F)S[C@@H]2N[C@H]1CCO, C10H18FNO2S (gas phase, harmonic)**

Frequencies (harmonic, cm-1): 32, 48, 73, 81, 104, 112, 131, 136, 186, 250, 270, 274, 313, 335, 359, 380, 391, 428, 453, 510, 580, 588, 627, 632, 734, 750, 782, 800, 826, 836, 876, 904, 939, 950, 965, 991, 1025, 1039, 1048, 1058, 1080, 1099, 1107, 1125, 1137, 1156, 1172, 1194, 1209, 1232, 1237, 1250, 1253, 1274, 1292, 1307, 1321, 1331, 1349, 1354, 1360, 1366, 1378, 1387, 1394, 1402, 1417, 1434, 1442, 1468, 1478, 1479, 1503, 1524, 1528, 2977, 2995, 3004, 3011, 3024, 3028, 3068, 3074, 3077, 3078, 3089, 3091, 3098, 3115, 3123, 3525, 3705, 3845
Zero-point energy: 178.4 kcal/mol
Entropy at 298.15 K (vibrations below 60 cm^-1 counted as 60): 521.9 J/(mol K)
Rotational constants (GHz): 0.533, 0.449, 0.286